## Enthalpies of homolysis (computed, isolated molecules, 298.15 K, machine-learned potential, ±0.6 kcal/mol)

### N#CCS(=O)(=O)NCC=O

bond,radicals formed,enthalpy of homolysis (kcal/mol)
C-S,[CH2]C#N + O=CCN[S](=O)=O,63.5
N-S,N#CC[S](=O)=O + [NH]CC=O,78.2
C-C,[CH2]NS(=O)(=O)CC#N + [CH]=O,79.4
C-H,N#CCS(=O)(=O)N[CH]C=O + [H],83.1
C-N,N#CCS([NH])(=O)=O + [CH2]C=O,84.6
C-H,N#CCS(=O)(=O)NC[C]=O + [H],91.6
C-H,N#C[CH]S(=O)(=O)NCC=O + [H],96.0
N-H,N#CCS(=O)(=O)[N]CC=O + [H],107.0
C-C,[C]#N + [CH2]S(=O)(=O)NCC=O,118.4

### N#CCS(=O)(=O)NCCc1ccccc1

bond,radicals formed,enthalpy of homolysis (kcal/mol)
C-S,[CH2]C#N + O=[S](=O)NCCc1ccccc1,64.5
C-C,[CH2]NS(=O)(=O)CC#N + [CH2]c1ccccc1,76.8
N-S,N#CC[S](=O)=O + [NH]CCc1ccccc1,81.1
C-H,N#CCS(=O)(=O)NC[CH]c1ccccc1 + [H],89.9
C-N,N#CCS([NH])(=O)=O + [CH2]Cc1ccccc1,95.4
C-H,N#CCS(=O)(=O)N[CH]Cc1ccccc1 + [H],96.2
C-H,N#C[CH]S(=O)(=O)NCCc1ccccc1 + [H],96.9
N-H,N#CCS(=O)(=O)[N]CCc1ccccc1 + [H],104.5
C-C,[CH2]CNS(=O)(=O)CC#N + [c]1ccccc1,106.6
C-H,N#CCS(=O)(=O)NCCc1cc[c]cc1 + [H],113.1
C-H,N#CCS(=O)(=O)NCCc1c[c]ccc1 + [H],113.2
C-H,N#CCS(=O)(=O)NCCc1[c]cccc1 + [H],113.3
C-C,[C]#N + [CH2]S(=O)(=O)NCCc1ccccc1,119.9